Conformers of C=C(CC)CO/C=C/Cl, computed (isolated molecules, atoms numbered as in the SMILES, hydrogens last, ±0.4 kJ/mol):

{"conformer": "1", "shape": "C1-C2-C3-C4 1°; C1-C2-C5-O6 -121°; C2-C5-O6-C7 -178°; C5-O6-C7-C8 0°", "relative_energy_kj_per_mol": 0.00}
{"conformer": "2", "shape": "C1-C2-C3-C4 -122°; C1-C2-C5-O6 -130°; C2-C5-O6-C7 -179°; C5-O6-C7-C8 0°", "relative_energy_kj_per_mol": 0.16}
{"conformer": "3", "shape": "C1-C2-C3-C4 0°; C1-C2-C5-O6 0°; C2-C5-O6-C7 179°; C5-O6-C7-C8 1°", "relative_energy_kj_per_mol": 1.51}
{"conformer": "4", "shape": "C1-C2-C3-C4 110°; C1-C2-C5-O6 1°; C2-C5-O6-C7 180°; C5-O6-C7-C8 0°", "relative_energy_kj_per_mol": 3.31}